## Computed enthalpies of isomers (gas phase, 298.15 K)

### C9H10O2 (±0.2 kcal/mol)

isomer	enthalpy above the lowest of these (kcal/mol)
C#CC/C(=C\C=C)C(=O)OC	0.0
C#CC/C(=C/C=C)C(=O)OC	0.9

### C14H23N5O2S (±0.9 kcal/mol)

isomer	enthalpy above the lowest of these (kcal/mol)
CC(C)(C)[C@@H]1SCCC[C@@H]1NC(=O)N(CO)c1cncnn1	0.0
O=C(N[C@@H]1NCC[C@H]2O[C@@H]3CSCC[C@@H]3[C@@H]12)N1[C@@H]2NCN[C@@H]21	20.3
CN(C)[C@@]12[C@@H](COc3ccns3)CN[C@@H]1CNC[C@H]2C(N)=O	24.2
CCO/C(=C\N1CC[C@@H](NN)C1)C(=O)Nc1cnsc1CC	38.5
Cc1ccc([C@@H](O)ON[C@H]2N[C@H](C#N)S[C@@H]2N)n1C(C)(C)C	56.5
C(=N/OCS[C@@]12CCCCN[C@@H]1CCOCC2)/c1cnn[nH]1	79.7

### C11H17FOS (±0.6 kcal/mol)

isomer	enthalpy above the lowest of these (kcal/mol)
CC(=O)[C@@H]1CC[C@@H]2CCCC[C@@]2(F)S1	0.0
CC(C)c1c(F)sc(O)c1C(C)(C)C	31.3

### C6H14N2 (±0.18 kcal/mol)

isomer	enthalpy above the lowest of these (kcal/mol)
CCC/N=C/CCN	0.0
CCC/N=C\CCN	4.6